Geometry and vibrations, computed (isolated molecules, Å, at the energy minimum)

Nc1ccc(C(=O)CC(=O)C(F)F)cc1, C10H9F2NO2

24
C10H9F2NO2
C 2.716 -3.042 0.463
C 0.306 -1.077 0.422
H -3.337 0.695 -1.782
H -0.523 3.475 -0.128
H -2.629 4.158 -1.089
H 2.274 -0.237 0.569
C -2.027 2.215 -1.008
C 1.590 -0.814 1.193
H 1.380 -0.249 2.100
C -2.425 0.890 -1.233
H -3.723 3.066 -1.741
H 1.995 -3.831 0.262
F 3.900 -3.586 0.805
C -0.081 1.399 0.164
F 2.906 -2.321 -0.673
C -0.843 2.456 -0.303
O -0.052 -2.226 0.227
C -1.661 -0.158 -0.763
O 2.374 -2.467 2.734
C -0.475 0.078 -0.058
H 0.829 1.615 0.707
N -2.761 3.264 -1.528
C 2.235 -2.119 1.591
H -1.965 -1.182 -0.931

Harmonic vibrations (cm^-1): 23, 42, 47, 87, 92, 109, 169, 252, 272, 276, 326, 348, 382, 416, 442, 454, 476, 490, 524, 568, 578, 611, 646, 695, 738, 798, 827, 838, 850, 865, 955, 980, 996, 1012, 1032, 1086, 1120, 1135, 1147, 1173, 1196, 1246, 1260, 1327, 1335, 1358, 1365, 1377, 1403, 1449, 1472, 1560, 1624, 1652, 1672, 1720, 1804, 3061, 3123, 3130, 3178, 3179, 3200, 3209, 3586, 3696
Zero-point energy: 466.9 kJ/mol
Entropy at 298.15 K (vibrations below 60 cm^-1 counted as 60): 493.9 J/(mol K)
Rotational constants (GHz): 1.819, 0.242, 0.237

CC(=O)N[C@H]1CNC[C@H]2CCCC[C@@H]21, C11H20N2O

34
C11H20N2O
C 1.219 0.594 -0.688
C 1.002 -2.845 -0.740
H 0.340 0.355 1.254
H 1.987 -0.164 -0.534
H 1.924 -4.064 0.814
C -1.065 1.379 0.013
H -2.268 -2.260 0.607
H 0.622 -2.323 1.192
O 0.791 -2.667 -1.927
H -3.246 -0.315 -0.231
H 2.168 2.025 0.604
H 2.627 2.182 -1.082
C -2.275 1.075 0.890
C -0.581 -1.080 -0.033
H -3.062 1.811 0.719
H -1.389 1.338 -1.037
C 0.014 0.309 0.203
N -2.834 -0.257 0.692
H -1.981 1.159 1.942
H -1.275 3.521 0.125
C -1.824 -1.291 0.833
C 1.783 1.985 -0.420
N 0.375 -2.136 0.237
C 2.004 -3.864 -0.253
H 1.124 4.043 -0.356
H -0.846 -1.179 -1.087
H -1.516 -1.313 1.886
H 0.908 0.515 -1.734
C -0.499 2.768 0.284
H 3.005 -3.494 -0.469
H 0.400 3.089 -1.639
C 0.714 3.059 -0.592
H 1.862 -4.786 -0.809
H -0.210 2.830 1.339

Harmonic vibrations (cm^-1): 34, 52, 65, 71, 133, 145, 213, 252, 278, 303, 311, 351, 386, 408, 420, 441, 480, 490, 512, 542, 588, 629, 661, 785, 796, 854, 864, 875, 895, 937, 952, 965, 993, 1008, 1023, 1057, 1060, 1072, 1077, 1093, 1117, 1130, 1154, 1173, 1182, 1193, 1200, 1238, 1256, 1274, 1289, 1309, 1320, 1325, 1332, 1356, 1368, 1373, 1382, 1388, 1392, 1396, 1402, 1407, 1411, 1478, 1482, 1487, 1489, 1493, 1496, 1496, 1500, 1506, 1553, 1745, 2952, 2977, 2999, 3007, 3014, 3014, 3022, 3026, 3055, 3061, 3068, 3074, 3077, 3078, 3082, 3091, 3134, 3154, 3512, 3638
Zero-point energy: 808.7 kJ/mol
Entropy at 298.15 K (vibrations below 60 cm^-1 counted as 60): 486.1 J/(mol K)
Rotational constants (GHz): 0.980, 0.497, 0.362

CC(=O)N[C@H]1CNC[C@@H]2CCCC[C@H]21, C11H20N2O

34
C11H20N2O
H 1.683 -0.872 -0.525
H -1.861 4.518 0.282
H 0.953 -3.036 0.550
C -1.892 3.647 -0.367
C -0.057 -2.618 0.615
N 1.113 0.659 2.258
H -1.862 -2.624 -0.553
C 0.675 -0.449 -0.418
C -0.102 -0.787 -1.685
H -2.184 3.982 -1.360
C 0.876 -0.764 2.059
H 1.854 -1.250 1.970
C 1.691 1.284 1.077
H -1.222 1.243 0.122
H 0.379 -0.318 -2.546
H -2.633 2.943 0.006
C -0.200 -2.297 -1.877
H -1.111 -0.367 -1.624
H 1.425 1.476 -1.047
C -0.827 -2.963 -0.656
H 0.399 -1.170 2.953
O 0.459 3.733 -0.786
H 1.795 2.354 1.248
N -0.393 1.746 -0.134
C 0.882 1.050 -0.201
H 2.694 0.871 0.934
H 0.244 1.125 2.493
H -0.533 -3.074 1.485
C 0.055 -1.110 0.817
H -0.777 -2.528 -2.773
H -0.862 -4.045 -0.792
H 0.803 -2.704 -2.032
H -0.962 -0.717 0.958
C -0.502 3.063 -0.451

Harmonic vibrations (cm^-1): 35, 46, 72, 78, 144, 147, 201, 223, 276, 306, 329, 347, 372, 392, 409, 435, 468, 495, 550, 575, 629, 649, 713, 780, 786, 843, 863, 886, 902, 916, 937, 957, 984, 997, 1013, 1030, 1059, 1069, 1072, 1080, 1104, 1123, 1131, 1162, 1175, 1198, 1211, 1246, 1264, 1278, 1291, 1304, 1314, 1332, 1341, 1350, 1370, 1375, 1380, 1382, 1389, 1396, 1405, 1408, 1412, 1480, 1480, 1488, 1490, 1494, 1494, 1495, 1496, 1507, 1540, 1743, 2961, 2990, 3008, 3014, 3017, 3019, 3023, 3032, 3055, 3063, 3063, 3068, 3075, 3076, 3081, 3110, 3140, 3146, 3516, 3662
Zero-point energy: 808.9 kJ/mol
Entropy at 298.15 K (vibrations below 60 cm^-1 counted as 60): 484.2 J/(mol K)
Rotational constants (GHz): 1.066, 0.471, 0.385

CC(=O)N[C@H]1CNC[C@@H]2CCCC[C@@H]21, C11H20N2O

34
C11H20N2O
H -1.317 -1.794 -0.764
H -0.589 -3.555 2.574
H -0.464 0.565 0.973
C -2.087 0.143 -1.339
H -2.318 0.440 -0.312
C -1.642 1.364 -2.136
H -0.840 -1.264 -2.368
H 2.714 2.156 0.797
C -0.333 1.924 -1.591
H -2.416 2.133 -2.117
N 0.044 -1.370 1.417
H 0.001 2.767 -2.200
C 1.653 0.455 1.160
N 1.902 1.683 0.426
C 0.337 -0.398 -0.804
O -0.864 -0.359 3.223
H 1.108 -1.162 -0.980
H 0.963 0.562 -2.605
C -0.512 -1.380 2.657
C 0.323 -0.138 0.704
H 0.131 -2.864 4.037
C 0.770 0.865 -1.570
H -1.506 1.075 -3.183
H -1.612 -2.784 3.807
H 0.373 -2.237 1.031
H 2.439 -0.302 0.996
H 2.340 2.340 -1.500
H -3.004 -0.272 -1.758
C -0.996 -0.924 -1.340
C -0.656 -2.741 3.294
H 2.876 0.682 -1.178
H -0.484 2.310 -0.582
H 1.597 0.668 2.226
C 2.071 1.412 -0.994

Harmonic vibrations (cm^-1): 29, 52, 60, 81, 151, 156, 187, 236, 291, 314, 349, 378, 397, 408, 413, 422, 477, 495, 529, 598, 620, 641, 683, 784, 815, 830, 864, 874, 916, 922, 947, 962, 994, 1009, 1012, 1041, 1058, 1061, 1068, 1104, 1113, 1118, 1138, 1164, 1178, 1197, 1202, 1249, 1259, 1271, 1282, 1304, 1312, 1329, 1335, 1343, 1357, 1376, 1380, 1387, 1392, 1404, 1406, 1419, 1428, 1478, 1483, 1486, 1495, 1496, 1498, 1499, 1508, 1512, 1546, 1744, 2913, 2927, 2967, 3008, 3012, 3021, 3032, 3035, 3054, 3072, 3072, 3074, 3080, 3087, 3097, 3105, 3132, 3156, 3549, 3639
Zero-point energy: 809.6 kJ/mol
Entropy at 298.15 K (vibrations below 60 cm^-1 counted as 60): 482.2 J/(mol K)
Rotational constants (GHz): 1.033, 0.505, 0.401

C#CC[C@H](C=C)OC(=O)COC, C9H12O3

24
C9H12O3
H 2.363 -0.147 1.618
H -3.376 -0.854 2.186
H 4.387 -2.323 -1.081
O 3.410 -1.082 0.175
C -2.921 3.007 -1.725
C 2.195 -0.862 0.814
C 1.127 -0.289 -0.099
H -0.933 2.413 0.731
H -3.273 0.467 0.153
C -2.023 2.554 -1.059
H -1.533 -1.023 2.192
H -3.703 3.419 -2.311
H 2.677 -2.080 -1.492
C -2.425 -0.637 1.723
H 3.127 -3.114 -0.108
C 3.386 -2.215 -0.676
O 0.005 -0.066 0.611
O 1.249 -0.064 -1.272
H 1.794 -1.778 1.265
H 0.008 2.166 -0.747
C -0.949 1.968 -0.264
C -1.115 0.451 -0.122
H -1.109 0.007 -1.118
C -2.368 0.083 0.606

Harmonic vibrations (cm^-1): 36, 49, 62, 82, 115, 126, 137, 154, 199, 245, 285, 336, 344, 360, 409, 450, 495, 588, 615, 646, 660, 672, 738, 837, 932, 950, 961, 976, 1002, 1023, 1042, 1049, 1099, 1142, 1179, 1185, 1218, 1233, 1247, 1316, 1320, 1321, 1365, 1393, 1418, 1458, 1468, 1482, 1487, 1499, 1523, 1699, 1813, 2179, 3003, 3009, 3056, 3075, 3093, 3105, 3111, 3154, 3162, 3180, 3256, 3463
Zero-point energy: 510.1 kJ/mol
Entropy at 298.15 K (vibrations below 60 cm^-1 counted as 60): 487.5 J/(mol K)
Rotational constants (GHz): 1.721, 0.457, 0.387